Conformers, computed (isolated molecules, atoms numbered as in the SMILES, hydrogens last, ±0.1 kcal/mol)

N#Cc1ccc([C@@](O)(C#N)C[SiH3])cc1

conformer	shape	energy above the lowest (kcal/mol)
1	C5-C6-C7-O8 -139°; C6-C7-O8-H17 60°; C6-C7-C11-Si12 -54°	0.00
2	C5-C6-C7-O8 -145°; C6-C7-O8-H17 61°; C6-C7-C11-Si12 170°	0.20
3	C5-C6-C7-O8 23°; C6-C7-O8-H17 65°; C6-C7-C11-Si12 61°	0.50
4	C5-C6-C7-O8 -169°; C6-C7-O8-H17 -179°; C6-C7-C11-Si12 61°	1.03
5	C5-C6-C7-O8 25°; C6-C7-O8-H17 -174°; C6-C7-C11-Si12 -177°	1.18

CP(C)c1cnncc1Oc1[nH]nc2c1OCC2

conformer	shape	energy above the lowest (kcal/mol)
1	C1-P2-C4-C5 -115°; C8-C9-O10-C11 6°; C9-O10-C11-N12 -125°	0.00
2	C1-P2-C4-C5 14°; C8-C9-O10-C11 -5°; C9-O10-C11-N12 124°	0.01
3	C1-P2-C4-C5 14°; C8-C9-O10-C11 13°; C9-O10-C11-N12 -132°	0.52
4	C1-P2-C4-C5 129°; C8-C9-O10-C11 17°; C9-O10-C11-N12 -127°	1.38
5	C1-P2-C4-C5 130°; C8-C9-O10-C11 -14°; C9-O10-C11-N12 134°	1.44

CC#C/C=C/C=C=O

conformer	shape	energy above the lowest (kcal/mol)
1	C4-C5-C6-C7 180°	0.00
2	C4-C5-C6-C7 0°	1.59

C=CS[C@@H](C=C)c1ccc(C(F)(F)F)cc1

conformer	shape	energy above the lowest (kcal/mol)
1	C1-C2-S3-C4 149°; C2-S3-C4-C5 61°; S3-C4-C5-C6 -114°; S3-C4-C7-C8 121°; C9-C10-C11-F12 63°	0.00
2	C1-C2-S3-C4 143°; C2-S3-C4-C5 172°; S3-C4-C5-C6 124°; S3-C4-C7-C8 -44°; C9-C10-C11-F12 76°	0.33
3	C1-C2-S3-C4 -144°; C2-S3-C4-C5 -175°; S3-C4-C5-C6 -111°; S3-C4-C7-C8 129°; C9-C10-C11-F12 95°	0.41
4	C1-C2-S3-C4 -177°; C2-S3-C4-C5 170°; S3-C4-C5-C6 126°; S3-C4-C7-C8 133°; C9-C10-C11-F12 89°	0.59
5	C1-C2-S3-C4 -141°; C2-S3-C4-C5 180°; S3-C4-C5-C6 2°; S3-C4-C7-C8 113°; C9-C10-C11-F12 33°	0.88

N#Cc1ccc(/C=C/[C@@H]2CCCN[C@@H](Cl)O2)cc1

conformer	shape	energy above the lowest (kcal/mol)
1	C5-C6-C7-C8 15°; C7-C8-C9-C10 125°	0.00
2	C5-C6-C7-C8 170°; C7-C8-C9-C10 124°	0.04
3	C5-C6-C7-C8 -162°; C7-C8-C9-C10 125°	0.26
4	C5-C6-C7-C8 170°; C7-C8-C9-C10 -7°	0.98
5	C5-C6-C7-C8 -10°; C7-C8-C9-C10 -6°	1.22

N#Cc1ccc(/C=C\[C@@H]2CCCN[C@@H](Cl)O2)cc1

conformer	shape	energy above the lowest (kcal/mol)
1	C5-C6-C7-C8 38°; C7-C8-C9-C10 -103°	0.00
2	C5-C6-C7-C8 138°; C7-C8-C9-C10 -123°	0.31
3	C5-C6-C7-C8 134°; C7-C8-C9-C10 -118°	0.32
4	C5-C6-C7-C8 38°; C7-C8-C9-C10 -103°	0.52
5	C5-C6-C7-C8 74°; C7-C8-C9-C10 107°	2.35